## Conformers of FC(F)(F)[C@H]1CCNCN1 (computed, gas phase, atoms numbered as in the SMILES, hydrogens last, ±0.1 kcal/mol)

| conformer | shape | ΔE (kcal/mol) |
| --- | --- | --- |
| 1 | F1-C2-C5-C6 53°; C2 on C5 equatorial | 0.00 |
| 2 | F1-C2-C5-C6 53°; C2 on C5 equatorial | 0.18 |
| 3 | F1-C2-C5-C6 176°; C2 on C5 axial | 2.64 |
| 4 | F1-C2-C5-C6 51° | 5.36 |
| 5 | F1-C2-C5-C6 62° | 7.69 |